Calculated conformers of CC#C/C=C(/C)N(C)C (isolated molecules, atoms numbered as in the SMILES, hydrogens last, from a machine-learned potential, ±0.1 kcal/mol)

| conformer | shape | ΔE (kcal/mol) |
| --- | --- | --- |
| 1 | C4-C5-N7-C8 -143° | 0.00 |
| 2 | C4-C5-N7-C8 0° | 0.01 |